Calculated conformers (isolated molecules, atoms numbered as in the SMILES, hydrogens last, from a machine-learned potential, ±0.1 kcal/mol)

CS[C@@H](CC#N)c1ccccc1:

conformer  shape                                                  ΔE (kcal/mol)
1          C1-S2-C3-C4 180°; S2-C3-C4-C5 -173°; S2-C3-C7-C8 -55°  0.00
2          C1-S2-C3-C4 178°; S2-C3-C4-C5 -65°; S2-C3-C7-C8 -56°   0.85
3          C1-S2-C3-C4 175°; S2-C3-C4-C5 64°; S2-C3-C7-C8 -49°    0.90
4          C1-S2-C3-C4 68°; S2-C3-C4-C5 -175°; S2-C3-C7-C8 124°   1.25
5          C1-S2-C3-C4 -74°; S2-C3-C4-C5 -65°; S2-C3-C7-C8 77°    1.82

CS[C@@H](O)c1ccccc1:

conformer  shape                                                  ΔE (kcal/mol)
1          C1-S2-C3-O4 -69°; S2-C3-O4-H15 -46°; S2-C3-C5-C6 68°   0.00
2          C1-S2-C3-O4 60°; S2-C3-O4-H15 65°; S2-C3-C5-C6 -55°    1.37
3          C1-S2-C3-O4 61°; S2-C3-O4-H15 177°; S2-C3-C5-C6 -76°   2.42
4          C1-S2-C3-O4 -68°; S2-C3-O4-H15 177°; S2-C3-C5-C6 81°   2.63
5          C1-S2-C3-O4 -177°; S2-C3-O4-H15 73°; S2-C3-C5-C6 -54°  3.18

CS[C@@H](Oc1ccccc1)c1ccccc1:

conformer  shape                                                                      ΔE (kcal/mol)
1          C1-S2-C3-O4 -68°; S2-C3-O4-C5 -71°; C3-O4-C5-C6 177°; S2-C3-C11-C12 -115°  0.00
2          C1-S2-C3-O4 63°; S2-C3-O4-C5 -162°; C3-O4-C5-C6 170°; S2-C3-C11-C12 87°    0.10
3          C1-S2-C3-O4 -69°; S2-C3-O4-C5 -157°; C3-O4-C5-C6 -8°; S2-C3-C11-C12 72°    0.30
4          C1-S2-C3-O4 -68°; S2-C3-O4-C5 -65°; C3-O4-C5-C6 130°; S2-C3-C11-C12 68°    0.97
5          C1-S2-C3-O4 -179°; S2-C3-O4-C5 -84°; C3-O4-C5-C6 12°; S2-C3-C11-C12 -65°   2.11